**Reaction enthalpies from bond strengths (computed, gas phase, 298.15 K, bond dissociation enthalpies in kcal/mol, ±0.5 kcal/mol)**

COC(=O)c1nc(Cl)cs1 + water (O) → methyl hydroperoxide (COO) + O=Cc1nc(Cl)cs1
Broken: O-C in COC(=O)c1nc(Cl)cs1 100.4, O-H in water (O) 118.6
Formed: O-O in methyl hydroperoxide (COO) 44.1, C-H in O=Cc1nc(Cl)cs1 93.1
ΔH = 219.0 - 137.2 = 81.8 kcal/mol